Bond strengths (calculated, gas phase, 298.15 K, machine-learned potential, ±0.019 eV)

CN(C)CN=C=O

{"bond": "C-N", "radicals_formed": "[CH3] + C[N]CN=C=O", "bond_dissociation_enthalpy_ev": 3.494}
{"bond": "C-N", "radicals_formed": "C[N]C + [CH2]N=C=O", "bond_dissociation_enthalpy_ev": 3.326}
{"bond": "C-N", "radicals_formed": "[CH2]N(C)C + [N]=C=O", "bond_dissociation_enthalpy_ev": 3.750}
{"bond": "C-H", "radicals_formed": "[CH2]N(C)CN=C=O + [H]", "bond_dissociation_enthalpy_ev": 4.091}
{"bond": "C-H", "radicals_formed": "CN(C)[CH]N=C=O + [H]", "bond_dissociation_enthalpy_ev": 3.903}

CS(=O)(=O)CN=C=O

{"bond": "C-S", "radicals_formed": "[CH3] + O=C=NC[S](=O)=O", "bond_dissociation_enthalpy_ev": 3.151}
{"bond": "C-S", "radicals_formed": "C[S](=O)=O + [CH2]N=C=O", "bond_dissociation_enthalpy_ev": 2.737}
{"bond": "C-N", "radicals_formed": "[CH2]S(C)(=O)=O + [N]=C=O", "bond_dissociation_enthalpy_ev": 3.975}
{"bond": "C-H", "radicals_formed": "[CH2]S(=O)(=O)CN=C=O + [H]", "bond_dissociation_enthalpy_ev": 4.557}
{"bond": "C-H", "radicals_formed": "CS(=O)(=O)[CH]N=C=O + [H]", "bond_dissociation_enthalpy_ev": 4.024}

CS(=O)CN=C=O

{"bond": "C-S", "radicals_formed": "[CH3] + O=C=NC[S]=O", "bond_dissociation_enthalpy_ev": 2.454}
{"bond": "C-S", "radicals_formed": "C[S]=O + [CH2]N=C=O", "bond_dissociation_enthalpy_ev": 2.066}
{"bond": "C-N", "radicals_formed": "[CH2]S(C)=O + [N]=C=O", "bond_dissociation_enthalpy_ev": 3.948}
{"bond": "C-H", "radicals_formed": "[CH2]S(=O)CN=C=O + [H]", "bond_dissociation_enthalpy_ev": 4.433}
{"bond": "C-H", "radicals_formed": "CS(=O)[CH]N=C=O + [H]", "bond_dissociation_enthalpy_ev": 3.980}

CSCN=C=O

{"bond": "C-S", "radicals_formed": "[CH3] + O=C=NC[S]", "bond_dissociation_enthalpy_ev": 3.242}
{"bond": "C-S", "radicals_formed": "C[S] + [CH2]N=C=O", "bond_dissociation_enthalpy_ev": 2.886}
{"bond": "C-N", "radicals_formed": "[CH2]SC + [N]=C=O", "bond_dissociation_enthalpy_ev": 3.618}
{"bond": "C-H", "radicals_formed": "[CH2]SCN=C=O + [H]", "bond_dissociation_enthalpy_ev": 4.105}
{"bond": "C-H", "radicals_formed": "CS[CH]N=C=O + [H]", "bond_dissociation_enthalpy_ev": 3.895}